Conformers of NC(=O)[C@@H]1CC[C@@H]1/C=N\[C@H]1C[C@@H](F)C1 (calculated, isolated molecules, atoms numbered as in the SMILES, hydrogens last, ±0.004 eV)

conformer  shape                                                                        relative energy (eV)
1          H15-N1-C2-O3 9°; N1-C2-C4-C5 -161°; C6-C7-C8-N9 151°; C8-N9-C10-C11 77°      0.000
2          H15-N1-C2-O3 -178°; N1-C2-C4-C5 -11°; C6-C7-C8-N9 161°; C8-N9-C10-C11 164°   0.033
3          H15-N1-C2-O3 178°; N1-C2-C4-C5 -13°; C6-C7-C8-N9 159°; C8-N9-C10-C11 169°    0.034
4          H15-N1-C2-O3 -166°; N1-C2-C4-C5 21°; C6-C7-C8-N9 177°; C8-N9-C10-C11 129°    0.037
5          H15-N1-C2-O3 174°; N1-C2-C4-C5 -175°; C6-C7-C8-N9 103°; C8-N9-C10-C11 -173°  0.054